**Reaction enthalpies from bond strengths (computed, gas phase, 298.15 K, bond dissociation enthalpies in kcal/mol, from a machine-learned potential, ±0.5 kcal/mol)**

C=CCC(=O)CO + Cl -> C=CCCl + O=CCO
Broken: C-C in C=CCC(=O)CO 71.5, Cl-H in Cl 103.0
Formed: C-Cl in C=CCCl 69.4, C-H in O=CCO 91.5
ΔH = 174.5 - 160.9 = 13.6 kcal/mol

N#Cc1cc2ccc([N+](=O)[O-])cc2o1 + S -> N#Cc1cc2ccc(S)cc2o1 + O=[NH+][O-]
Broken: C-N in N#Cc1cc2ccc([N+](=O)[O-])cc2o1 72.4, S-H in S 90.9
Formed: C-S in N#Cc1cc2ccc(S)cc2o1 87.8, N-H in O=[NH+][O-] 70.4
ΔH = 163.3 - 158.2 = 5.1 kcal/mol